Computed geometry (gas phase, Å, at the energy minimum)

C(=N/C=C/n1ncnn1)/c1nncc2ccccc12, C12H9N7:

Rotational constants (GHz): 0.646, 0.239, 0.203

28
C(=N/C=C/n1ncnn1)/c1nncc2ccccc12 C12H9N7
H -1.48 -1.54 -3.64
H 2.79 3.92 -1.09
N 0.39 -0.68 2.61
C -1.51 -1.15 -2.63
H -2.77 1.40 -0.80
C -0.85 -1.86 -1.60
H -2.68 0.56 -3.12
C 2.44 3.62 -0.11
C -2.17 0.01 -2.34
C -2.22 0.49 -1.01
C -1.59 -0.18 0.00
H -1.63 0.19 1.02
N 0.40 -3.30 0.41
C -0.17 -2.15 0.68
N 0.41 -3.78 -0.87
N 1.69 2.53 1.44
C 0.93 0.27 1.75
H 1.19 0.04 0.72
C 1.16 1.50 2.24
H -0.40 -2.53 2.82
C -0.87 -1.36 -0.28
H 0.95 1.79 3.25
C -0.07 -1.77 2.12
N 2.41 4.45 0.95
C -0.17 -3.08 -1.81
N 1.93 3.73 1.94
N 2.00 2.41 0.16
H -0.12 -3.51 -2.80

C=CC1CCN(C#N)CC1, C8H12N2:

Rotational constants (GHz): 4.246, 0.678, 0.614

22
C=CC1CCN(C#N)CC1 C8H12N2
N 2.01 -0.08 0.09
H -0.62 -1.76 -1.22
H -4.25 0.53 -0.74
H -1.13 -0.57 0.88
H 1.88 -1.83 -1.02
H -2.03 1.06 -1.57
H 1.92 1.62 1.28
H 0.17 1.85 -0.43
H -0.58 1.81 1.16
C 1.26 -1.28 -0.32
C -2.14 0.46 -0.67
H -3.51 -0.41 0.67
C 3.30 -0.28 0.37
H 1.10 0.21 1.97
H 0.15 -0.32 -1.88
C -0.05 -0.87 -0.95
C 1.28 0.77 1.04
H 1.08 -1.92 0.55
C -3.37 0.18 -0.22
C -0.03 1.21 0.43
N 4.43 -0.44 0.59
C -0.88 0.02 -0.01

O/N=C\[C@@H]1CC[C@](CCCc2nccc(Cl)n2)(C(F)F)C1, C14H18ClF2N3O:

Rotational constants (GHz): 0.403, 0.139, 0.116

39
O/N=C\[C@@H]1CC[C@](CCCc2nccc(Cl)n2)(C(F)F)C1 C14H18ClF2N3O
C 1.86 -1.38 -1.10
C 0.59 -0.71 -0.59
H -2.54 -0.58 2.02
C -1.80 1.13 0.95
N -1.22 2.49 2.93
C 4.94 1.44 -1.10
H -0.78 -0.59 1.86
H -3.37 -0.53 -1.49
C -2.88 1.11 -0.12
C -2.52 -0.11 -0.97
H -0.73 -2.16 -1.48
C -2.08 2.02 2.11
H -0.25 -2.53 0.17
H -3.10 2.32 2.34
H -2.49 -2.97 1.03
H 1.71 -1.76 -2.11
N 3.57 -0.13 0.06
Cl 5.28 1.14 1.56
H 4.53 1.56 -3.20
C 2.99 -0.39 -1.13
C 4.27 1.09 -2.26
H 0.33 0.11 -1.26
C -2.83 -2.29 0.25
H -1.78 0.16 -1.72
H 0.62 2.47 3.27
C 4.52 0.78 0.05
C -0.56 -1.71 -0.49
H 2.13 -2.20 -0.45
H 0.80 -0.28 0.39
H -2.92 2.03 -0.71
F -4.07 -1.84 0.62
H 5.73 2.18 -1.08
F -3.01 -3.01 -0.89
C -1.88 -1.13 0.02
C -1.71 -0.35 1.35
H -3.86 0.96 0.35
N 3.30 0.18 -2.29
O 0.08 2.05 2.59
H -0.85 1.43 0.51

COC(=O)n1c(OCc2ncn[nH]2)nnc1C(N)=O, C8H9N7O4:

Rotational constants (GHz): 0.689, 0.228, 0.193

28
COC(=O)n1c(OCc2ncn[nH]2)nnc1C(N)=O C8H9N7O4
C 3.38 -2.30 2.78
H 4.00 -3.14 3.05
N -4.11 0.88 0.35
C -0.42 0.54 -2.06
N 3.74 -1.38 1.86
H -1.69 0.21 -4.30
O 1.64 0.55 -0.04
H 3.55 0.85 0.54
H 0.89 -0.55 2.92
C 0.38 0.67 0.31
H -1.68 -1.57 -4.09
N 1.79 -0.97 2.75
C 2.60 0.68 1.03
O -3.21 1.19 -1.72
N -1.49 0.86 1.36
H -0.14 -0.68 -4.33
N -0.60 0.66 -0.64
N -0.12 0.77 1.51
C -1.14 -0.64 -3.91
N 2.20 -2.10 3.35
C -1.76 0.78 0.09
C -3.09 0.97 -0.53
O 0.24 1.30 -2.69
H -5.03 1.13 0.04
C 2.71 -0.55 1.86
H -3.90 0.82 1.34
H 2.31 1.54 1.64
O -1.06 -0.53 -2.48

CCN[C@@]1(CCN)[C@@H](F)C[C@@H](C(F)(F)F)[C@]1(O)OC(F)(F)F, C11H17F7N2O2:

Rotational constants (GHz): 0.362, 0.260, 0.196

39
CCN[C@@]1(CCN)[C@@H](F)C[C@@H](C(F)(F)F)[C@]1(O)OC(F)(F)F C11H17F7N2O2
H -1.93 0.08 -0.58
F -0.59 -1.58 -3.84
F 0.76 2.54 -2.89
F -0.78 2.36 -1.39
H -1.49 -0.59 2.57
C 0.08 -0.32 0.30
H 1.77 -0.29 1.62
N -0.90 0.56 0.93
H 1.48 -2.89 -0.23
H -2.12 1.38 3.98
H 1.78 2.15 2.35
H -0.58 1.51 0.80
F -1.48 -2.08 0.82
H 1.34 -1.53 -2.09
C -0.13 -1.79 0.71
H 1.78 1.84 -0.55
H -2.95 1.41 2.42
C -1.98 1.48 2.90
C -0.40 -2.41 -2.82
H -0.10 0.45 2.90
H 2.19 -0.60 -0.05
O 0.46 0.60 -2.02
H -0.13 -3.54 -0.52
N 1.41 2.35 1.43
F -1.07 1.53 -3.36
F 0.33 -3.45 -3.28
H -1.56 2.46 2.70
C -0.17 1.72 -2.41
F -1.58 -2.90 -2.46
C -0.25 -0.40 -1.23
C -1.06 0.39 2.38
C 1.56 0.02 0.59
H 3.12 1.45 0.50
H 0.32 -2.01 1.67
C 0.35 -1.74 -1.69
C 2.03 1.46 0.44
H 1.65 3.31 1.22
C 0.44 -2.62 -0.43
O -1.60 -0.33 -1.41

C#C[C@@H](C#N)C[C@@H]1CO1, C7H7NO:

Rotational constants (GHz): 2.564, 1.058, 0.815

16
C#C[C@@H](C#N)C[C@@H]1CO1 C7H7NO
H -1.33 -0.56 2.71
N 1.82 -2.67 -1.75
H -0.71 -0.86 -1.33
C 1.16 -1.76 -1.46
H -0.41 1.57 0.64
H 1.37 -0.24 0.81
O -1.99 0.19 0.83
H -1.81 1.22 2.68
C -0.61 0.56 0.95
H 1.38 2.54 -2.69
C 0.32 -0.63 -1.04
C -1.44 0.36 2.14
C 1.08 1.63 -2.22
C 0.74 0.60 -1.71
H 0.09 -1.45 0.94
C 0.36 -0.49 0.50